# Reaction thermochemistry (calculated, gas phase, 298.15 K, machine-learned potential, ±0.03 eV)

reaction: type; heat of reaction (eV); Gibbs energy of reaction (eV)
CC(=O)NN1CCC(CN)CC1 + chlorine (ClCl) → CC(=O)NN1CCC(Cl)(CN)CC1 + hydrogen chloride (Cl): chlorination of a saturated carbon; -1.444; -1.400
CC(=O)NN1CCC(CN)CC1 + methane (C) → CC(=O)NN1CCC(C)CC1 + methylamine (CN): exchange of groups with methane; 0.179; 0.094
CC(=O)NN1CCC(CN)CC1 + chlorine (ClCl) → CC(=O)NN1CCC(CN)CC1Cl + hydrogen chloride (Cl): chlorination of a saturated carbon; -1.394; -1.366
CC(=O)NN1CCC(CN)CC1 + water (O) → acetic acid (CC(=O)O) + NCC1CCN(N)CC1: hydrolysis of the C(=O)-N bond; 0.182; 0.125
N#CC(Cc1ccncc1)C1CCC1 + methane (C) → CC(C#N)C1CCC1 + Cc1ccncc1: exchange of groups with methane; 0.102; -0.032
N#CC(Cc1ccncc1)C1CCC1 + chlorine (ClCl) → N#CC(Cl)(Cc1ccncc1)C1CCC1 + hydrogen chloride (Cl): chlorination of a saturated carbon; -1.160; -1.118
N#CC(Cc1ccncc1)C1CCC1 + chlorine (ClCl) → N#CC(Cc1ccncc1)C1CCC1Cl + hydrogen chloride (Cl): chlorination of a saturated carbon; -1.412; -1.373
N#CC(Cc1ccncc1)C1CCC1 + hydrogen ([H][H]) → CCCCC(C#N)Cc1ccncc1: opening of the four-membered ring with hydrogen; -1.443; -1.143
O=C1CC([N+](=O)[O-])CN1[N+](=O)[O-] + chlorine (ClCl) → O=C1C(Cl)C([N+](=O)[O-])CN1[N+](=O)[O-] + hydrogen chloride (Cl): chlorination of a saturated carbon; -1.020; -0.993
O=C1CC([N+](=O)[O-])CN1[N+](=O)[O-] + 3 hydrogen ([H][H]) → NC1CC(=O)N([N+](=O)[O-])C1 + 2 water (O): reduction of the nitro group with hydrogen; -4.683; -4.541
O=C1CC([N+](=O)[O-])CN1[N+](=O)[O-] + chlorine (ClCl) → O=C1CC([N+](=O)[O-])C(Cl)N1[N+](=O)[O-] + hydrogen chloride (Cl): chlorination of a saturated carbon; -1.188; -1.155